Conformers (calculated, isolated molecules, atoms numbered as in the SMILES, hydrogens last, ±0.4 kJ/mol)

NS(=O)(=O)c1ccnnc1/C=C/[C@@H]1CCC[C@H]2CCCSC[C@H]2S1

conformer,shape,relative energy (kJ/mol)
1,H25-N1-S2-O3 120°; N1-S2-C5-C6 -107°; N9-C10-C11-C12 35°; C11-C12-C13-C14 20°,0.0
2,H25-N1-S2-O3 24°; N1-S2-C5-C6 114°; N9-C10-C11-C12 -30°; C11-C12-C13-C14 138°,1.1
3,H25-N1-S2-O3 129°; N1-S2-C5-C6 1°; N9-C10-C11-C12 -27°; C11-C12-C13-C14 142°,11.3
4,H25-N1-S2-O3 3°; N1-S2-C5-C6 0°; N9-C10-C11-C12 16°; C11-C12-C13-C14 -122°,21.9
5,H25-N1-S2-O3 -3°; N1-S2-C5-C6 -1°; N9-C10-C11-C12 -22°; C11-C12-C13-C14 122°,27.5

CSc1cccc(C(=O)CN(C)C)c1

conformer,shape,relative energy (kJ/mol)
1,C1-S2-C3-C4 -178°; C6-C7-C8-O9 178°; C7-C8-C10-N11 -61°; C8-C10-N11-C12 178°,0.0
2,C1-S2-C3-C4 177°; C6-C7-C8-O9 2°; C7-C8-C10-N11 59°; C8-C10-N11-C12 -176°,0.3
3,C1-S2-C3-C4 1°; C6-C7-C8-O9 3°; C7-C8-C10-N11 59°; C8-C10-N11-C12 -176°,2.0
4,C1-S2-C3-C4 135°; C6-C7-C8-O9 1°; C7-C8-C10-N11 59°; C8-C10-N11-C12 62°,3.8
5,C1-S2-C3-C4 -73°; C6-C7-C8-O9 1°; C7-C8-C10-N11 -65°; C8-C10-N11-C12 171°,6.0

CC(C)CC(=S)CCl

conformer,shape,relative energy (kJ/mol)
1,C1-C2-C4-C5 -176°; C2-C4-C5-S6 -120°; C4-C5-C7-Cl8 48°,0.0
2,C1-C2-C4-C5 66°; C2-C4-C5-S6 42°; C4-C5-C7-Cl8 66°,2.8
3,C1-C2-C4-C5 -75°; C2-C4-C5-S6 88°; C4-C5-C7-Cl8 36°,6.5
4,C1-C2-C4-C5 -64°; C2-C4-C5-S6 115°; C4-C5-C7-Cl8 94°,8.0
5,C1-C2-C4-C5 -57°; C2-C4-C5-S6 -85°; C4-C5-C7-Cl8 66°,9.1

C[P@@H]Cc1ccc([N+](=O)[O-])cc1

conformer,shape,relative energy (kJ/mol)
1,C1-P2-C3-C4 50°; P2-C3-C4-C5 82°; C6-C7-N8-O9 1°,0.0
2,C1-P2-C3-C4 -72°; P2-C3-C4-C5 102°; C6-C7-N8-O9 -2°,2.2
3,C1-P2-C3-C4 168°; P2-C3-C4-C5 84°; C6-C7-N8-O9 1°,3.6

Cc1ccnc(O)c1

conformer,shape,relative energy (kJ/mol)
1,N5-C6-O7-H14 0°,0.0
2,N5-C6-O7-H14 180°,21.2

Oc1ccc(C(F)(F)F)s1

conformer,shape,relative energy (kJ/mol)
1,H11-O1-C2-C3 -1°; C4-C5-C6-F7 121°,0.0
2,H11-O1-C2-C3 178°; C4-C5-C6-F7 120°,1.7